Computed conformers (gas phase, atoms numbered as in the SMILES, hydrogens last, ±0.1 kcal/mol)

O=C[C@H]1NCCC[C@H]1C[C@H]1CNC[C@@H]1Br:

| conformer | shape | ΔE (kcal/mol) |
| --- | --- | --- |
| 1 | O1-C2-C3-N4 8°; C7-C8-C9-C10 -74°; C8-C9-C10-C11 171°; C2 on C3 axial; C9 on C8 equatorial | 0.00 |
| 2 | O1-C2-C3-N4 -150°; C7-C8-C9-C10 -74°; C8-C9-C10-C11 -176°; C2 on C3 equatorial; C9 on C8 axial | 0.08 |
| 3 | O1-C2-C3-N4 -16°; C7-C8-C9-C10 -62°; C8-C9-C10-C11 -178°; C2 on C3 equatorial; C9 on C8 axial | 0.92 |
| 4 | O1-C2-C3-N4 7°; C7-C8-C9-C10 -179°; C8-C9-C10-C11 61°; C2 on C3 axial; C9 on C8 equatorial | 0.96 |
| 5 | O1-C2-C3-N4 20°; C7-C8-C9-C10 -171°; C8-C9-C10-C11 157°; C2 on C3 axial; C9 on C8 equatorial | 1.40 |

O=C[C@H]1NCCC[C@H]1C[C@@H]1CNC[C@@H]1Br:

| conformer | shape | ΔE (kcal/mol) |
| --- | --- | --- |
| 1 | O1-C2-C3-N4 172°; C7-C8-C9-C10 -164°; C8-C9-C10-C11 170°; C2 on C3 equatorial; C9 on C8 axial | 0.00 |
| 2 | O1-C2-C3-N4 15°; C7-C8-C9-C10 -53°; C8-C9-C10-C11 -57°; C2 on C3 equatorial; C9 on C8 axial | 0.44 |
| 3 | O1-C2-C3-N4 -163°; C7-C8-C9-C10 -90°; C8-C9-C10-C11 -171°; C2 on C3 equatorial; C9 on C8 axial | 1.52 |
| 4 | O1-C2-C3-N4 161°; C7-C8-C9-C10 -50°; C8-C9-C10-C11 -61°; C2 on C3 equatorial; C9 on C8 axial | 2.02 |
| 5 | O1-C2-C3-N4 17°; C7-C8-C9-C10 76°; C8-C9-C10-C11 -153°; C2 on C3 equatorial; C9 on C8 axial | 2.55 |

CC(C)[C@H]1CCC[C@@H](C2CC2)N1:

| conformer | shape | ΔE (kcal/mol) |
| --- | --- | --- |
| 1 | C1-C2-C4-C5 69°; C7-C8-C9-C10 -156°; C2 on C4 equatorial; C9 on C8 equatorial | 0.00 |
| 2 | C1-C2-C4-C5 -62°; C7-C8-C9-C10 -157°; C2 on C4 equatorial; C9 on C8 equatorial | 0.09 |
| 3 | C1-C2-C4-C5 69°; C7-C8-C9-C10 77°; C2 on C4 equatorial; C9 on C8 equatorial | 1.55 |
| 4 | C1-C2-C4-C5 175°; C7-C8-C9-C10 -155°; C2 on C4 equatorial; C9 on C8 equatorial | 1.99 |
| 5 | C1-C2-C4-C5 174°; C7-C8-C9-C10 95°; C2 on C4 equatorial; C9 on C8 equatorial | 2.35 |

C=C(/C=C/N)CC(=O)O:

| conformer | shape | ΔE (kcal/mol) |
| --- | --- | --- |
| 1 | C1-C2-C3-C4 178°; C3-C4-N5-H14 -152°; C1-C2-C6-C7 113°; C2-C6-C7-O8 115°; C6-C7-O9-H18 179° | 0.00 |
| 2 | C1-C2-C3-C4 -180°; C3-C4-N5-H14 -20°; C1-C2-C6-C7 -113°; C2-C6-C7-O8 -118°; C6-C7-O9-H18 -179° | 0.21 |
| 3 | C1-C2-C3-C4 179°; C3-C4-N5-H14 -152°; C1-C2-C6-C7 109°; C2-C6-C7-O8 -47°; C6-C7-O9-H18 177° | 1.06 |
| 4 | C1-C2-C3-C4 176°; C3-C4-N5-H14 19°; C1-C2-C6-C7 -106°; C2-C6-C7-O8 -139°; C6-C7-O9-H18 -7° | 1.48 |
| 5 | C1-C2-C3-C4 180°; C3-C4-N5-H14 152°; C1-C2-C6-C7 5°; C2-C6-C7-O8 -91°; C6-C7-O9-H18 -179° | 1.75 |